Bond strengths (calculated, gas phase, 298.15 K, some bonds left out, ±0.02 eV)

CC(=O)c1cccc(NC(=O)CC(C)C)c1:

bond: radicals formed, bond dissociation enthalpy (eV)
C-H: CC(=O)c1cc[c]c(NC(=O)CC(C)C)c1 + hydrogen atom ([H]), 4.912
C-H: CC(=O)c1c[c]cc(NC(=O)CC(C)C)c1 + hydrogen atom ([H]), 4.890
C-H: CC(=O)c1[c]ccc(NC(=O)CC(C)C)c1 + hydrogen atom ([H]), 4.884
C-H: CC(=O)c1[c]c(NC(=O)CC(C)C)ccc1 + hydrogen atom ([H]), 4.867
C-N: CC(=O)c1c[c]ccc1 + CC(C)CC([NH])=O, 4.812
C-H: [CH2]C(C)CC(=O)Nc1cccc(C(C)=O)c1 + hydrogen atom ([H]), 4.413
C-C: acetyl radical (C[C]=O) + CC(C)CC(=O)Nc1c[c]ccc1, 4.266
N-H: CC(=O)c1cccc([N]C(=O)CC(C)C)c1 + hydrogen atom ([H]), 4.215
C-H: C[C](C)CC(=O)Nc1cccc(C(C)=O)c1 + hydrogen atom ([H]), 4.204
C-H: [CH2]C(=O)c1cccc(NC(=O)CC(C)C)c1 + hydrogen atom ([H]), 4.188
C-H: CC(=O)c1cccc(NC(=O)[CH]C(C)C)c1 + hydrogen atom ([H]), 4.077
C-C: CC(=O)c1cccc(N[C]=O)c1 + [CH2]C(C)C, 3.836
C-C: C[CH]CC(=O)Nc1cccc(C(C)=O)c1 + methyl radical ([CH3]), 3.823
C-C: methyl radical ([CH3]) + CC(C)CC(=O)Nc1cccc([C]=O)c1, 3.706
C-C: [CH2]C(=O)Nc1cccc(C(C)=O)c1 + isopropyl radical (C[CH]C), 3.670
C-N: CC(=O)c1cccc([NH])c1 + CC(C)C[C]=O, 3.660

CSC1CC(C2CC2)OC1=O:

C-H: CSC1CC(C2[CH]C2)OC1=O + hydrogen atom ([H]), 4.748
C-H: CSC1CC([C]2CC2)OC1=O + hydrogen atom ([H]), 4.689
C-C: CSC1C[CH]OC1=O + [CH]1CC1, 4.319
C-H: CSC1[CH]C(C2CC2)OC1=O + hydrogen atom ([H]), 4.305
C-H: CSC1C[C](C2CC2)OC1=O + hydrogen atom ([H]), 4.138
C-H: [CH2]SC1CC(C2CC2)OC1=O + hydrogen atom ([H]), 4.125
C-H: CS[C]1CC(C2CC2)OC1=O + hydrogen atom ([H]), 3.703
C-S: methyl radical ([CH3]) + O=C1OC(C2CC2)CC1[S], 3.310
C-S: C[S] + O=C1[CH]CC(C2CC2)O1, 2.958

CCCOC(=O)CS(C)(=O)=O:

C-H: [CH2]S(=O)(=O)CC(=O)OCCC + hydrogen atom ([H]), 4.538
C-O: CCC[O] + CS(=O)(=O)C[C]=O, 4.463
C-H: [CH2]CCOC(=O)CS(C)(=O)=O + hydrogen atom ([H]), 4.428
C-H: CCCOC(=O)[CH]S(C)(=O)=O + hydrogen atom ([H]), 4.370
C-H: CC[CH]OC(=O)CS(C)(=O)=O + hydrogen atom ([H]), 4.298
C-H: C[CH]COC(=O)CS(C)(=O)=O + hydrogen atom ([H]), 4.294
C-C: CCCO[C]=O + [CH2]S(C)(=O)=O, 4.099
C-O: [CH2]CC + CS(=O)(=O)CC([O])=O, 4.072
C-C: methyl radical ([CH3]) + [CH2]COC(=O)CS(C)(=O)=O, 3.975
C-C: ethyl radical ([CH2]C) + [CH2]OC(=O)CS(C)(=O)=O, 3.946
C-S: CCCOC(=O)C[S](=O)=O + methyl radical ([CH3]), 3.219
C-S: [CH2]C(=O)OCCC + C[S](=O)=O, 2.901

Nc1ccc(C(=O)CC(=O)O)cc1:

C-H: Nc1[c]cc(C(=O)CC(=O)O)cc1 + hydrogen atom ([H]), 4.928
C-H: Nc1c[c]c(C(=O)CC(=O)O)cc1 + hydrogen atom ([H]), 4.853
O-H: Nc1ccc(C(=O)CC([O])=O)cc1 + hydrogen atom ([H]), 4.822
C-O: Nc1ccc(C(=O)C[C]=O)cc1 + hydroxyl radical ([OH]), 4.786
C-N: amino radical ([NH2]) + O=C(O)CC(=O)c1cc[c]cc1, 4.652
C-C: Nc1cc[c]cc1 + O=[C]CC(=O)O, 4.481
N-H: [NH]c1ccc(C(=O)CC(=O)O)cc1 + hydrogen atom ([H]), 4.075
C-H: Nc1ccc(C(=O)[CH]C(=O)O)cc1 + hydrogen atom ([H]), 3.961
C-C: [CH2]C(=O)c1ccc(N)cc1 + O=[C]O, 3.772
C-C: Nc1ccc([C]=O)cc1 + [CH2]C(=O)O, 3.438

CC(C)C=C=CC1CCC1:

C-H: [CH2]C(C)C=C=CC1CCC1 + hydrogen atom ([H]), 4.435
C-H: CC(C)C=C=CC1[CH]CC1 + hydrogen atom ([H]), 4.370
C-H: CC(C)C=C=CC1C[CH]C1 + hydrogen atom ([H]), 4.338
C-H: CC(C)C=C=[C]C1CCC1 + hydrogen atom ([H]), 3.812
C-H: CC(C)[C]=C=CC1CCC1 + hydrogen atom ([H]), 3.801
C-H: CC(C)C=C=C[C]1CCC1 + hydrogen atom ([H]), 3.756
C-H: C[C](C)C=C=CC1CCC1 + hydrogen atom ([H]), 3.654
C-C: [CH]=C=CC(C)C + [CH]1CCC1, 3.514
C-C: isopropyl radical (C[CH]C) + [CH]=C=CC1CCC1, 3.362
C-C: methyl radical ([CH3]) + C[CH]C=C=CC1CCC1, 3.297

CSc1cccc(C2CC2)n1:

C-H: CSc1[c]ccc(C2CC2)n1 + hydrogen atom ([H]), 4.948
C-H: CSc1cc[c]c(C2CC2)n1 + hydrogen atom ([H]), 4.938
C-H: CSc1c[c]cc(C2CC2)n1 + hydrogen atom ([H]), 4.856
C-C: CSc1ccc[c]n1 + [CH]1CC1, 4.829
C-H: CSc1cccc(C2[CH]C2)n1 + hydrogen atom ([H]), 4.722
C-H: CSc1cccc([C]2CC2)n1 + hydrogen atom ([H]), 4.369
C-H: [CH2]Sc1cccc(C2CC2)n1 + hydrogen atom ([H]), 4.093
C-S: C[S] + [c]1cccc(C2CC2)n1, 3.735
C-S: methyl radical ([CH3]) + [S]c1cccc(C2CC2)n1, 3.178

C=CC(C(C)C)S(C)=O:

C-H: [CH]=CC(C(C)C)S(C)=O + hydrogen atom ([H]), 4.818
C-H: C=[C]C(C(C)C)S(C)=O + hydrogen atom ([H]), 4.640
C-H: [CH2]C(C)C(C=C)S(C)=O + hydrogen atom ([H]), 4.431
C-H: [CH2]S(=O)C(C=C)C(C)C + hydrogen atom ([H]), 4.402
C-C: vinyl radical ([CH]=C) + CC(C)[CH]S(C)=O, 4.290
C-H: C=CC([C](C)C)S(C)=O + hydrogen atom ([H]), 4.144
C-H: C=C[C](C(C)C)S(C)=O + hydrogen atom ([H]), 3.768
C-C: C=CC([CH]C)S(C)=O + methyl radical ([CH3]), 3.757
C-C: C=C[CH]S(C)=O + isopropyl radical (C[CH]C), 3.194
C-S: C=CC([S]=O)C(C)C + methyl radical ([CH3]), 2.374
C-S: C=C[CH]C(C)C + C[S]=O, 1.743

COOC=CCF:

C-H: COOC=[C]CF + hydrogen atom ([H]), 4.896
C-C: [CH]=COOC + [CH2]F, 4.560
C-F: [CH2]C=COOC + fluorine atom ([F]), 4.223
C-H: COOC=C[CH]F + hydrogen atom ([H]), 3.730
C-O: CO[O] + [CH]=CCF, 3.587
C-O: methyl radical ([CH3]) + [O]OC=CCF, 3.035
O-O: methoxy radical (C[O]) + [O]C=CCF, 0.669